Electron affinities of radicals (computed, isolated molecules, 298.15 K, from a machine-learned potential, ±0.03 eV)

radical: anion, electron affinity (eV)
COC([O])=CC(C)=O: COC([O-])=CC(C)=O, 2.756
COc1ccc([CH]C(=O)C=C(O)CN)cc1: COc1ccc([CH-]C(=O)C=C(O)CN)cc1, 2.244
COc1ccc(CC(=O)C=C([O])CN)cc1: COc1ccc(CC(=O)C=C([O-])CN)cc1, 3.082
COc1ccc(CC(=O)C=C([O])P(C)C)cc1: COc1ccc(CC(=O)C=C([O-])P(C)C)cc1, 3.176
COc1ccc(CC(=O)C=C([O])S)cc1: COc1ccc(CC(=O)C=C([O-])S)cc1, 3.322
COc1ccc(CC(=O)C=C(O)[S])cc1: COc1ccc(CC(=O)C=C(O)[S-])cc1, 3.240
COc1ccc([CH]C(=O)C=CO)cc1: COc1ccc([CH-]C(=O)C=CO)cc1, 2.256
COc1ccc(CC(=O)C=C[O])cc1: COc1ccc(CC(=O)C=C[O-])cc1, 3.039
CP(C)C([O])=CC(=O)CCCO: CP(C)C([O-])=CC(=O)CCCO, 3.391
CP(C)C(O)=CC(=O)[CH]CCO: CP(C)C(O)=CC(=O)[CH-]CCO, 2.743
CP(C)C(O)=CC(=O)CCC[O]: CP(C)C(O)=CC(=O)CCC[O-], 2.482